Reaction energies (calculated, gas phase, 298.15 K, ±4 kJ/mol)

reaction: reaction enthalpy (kJ/mol); Gibbs energy of reaction (kJ/mol)
- O=C=C(CCO)Cc1occc1[N+](=O)[O-] + O = O=C=C(CCO)Cc1ccco1 + O[N+](=O)[O-]: 116; 109
- O=C=C(Cc1ccccc1)CC(Cl)c1ccccc1 + Cl = O=C=C(CCc1ccccc1)Cc1ccccc1 + ClCl: 125; 124